Vibrations (calculated, gas phase, harmonic)

NC(=O)[C@H]1N[C@@H]1B(O)O, C3H7BN2O3:

Harmonic vibrations (cm^-1): 52, 79, 105, 164, 218, 309, 373, 390, 481, 513, 517, 546, 574, 636, 672, 730, 802, 870, 896, 937, 1011, 1024, 1036, 1090, 1118, 1155, 1217, 1252, 1309, 1355, 1410, 1441, 1479, 1603, 1772, 3143, 3189, 3510, 3583, 3731, 3863, 3893
Zero-point energy: 77.3 kcal/mol
Entropy at 298.15 K (vibrations below 60 cm^-1 counted as 60): 396.2 J/(mol K)
Rotational constants (GHz): 3.399, 0.865, 0.815

NC(=O)[C@H]1N[C@@H]1C(=O)O, C4H6N2O3:

Harmonic vibrations (cm^-1): 63, 85, 123, 188, 244, 332, 387, 445, 493, 552, 609, 623, 658, 731, 771, 866, 900, 914, 969, 1050, 1094, 1119, 1156, 1183, 1218, 1282, 1312, 1362, 1423, 1486, 1608, 1779, 1809, 3194, 3206, 3491, 3587, 3730, 3769
Zero-point energy: 71.2 kcal/mol
Entropy at 298.15 K (vibrations below 60 cm^-1 counted as 60): 384.2 J/(mol K)
Rotational constants (GHz): 3.609, 0.917, 0.866

NC(=O)[C@H]1N[C@@H]1C(F)(F)F, C4H5F3N2O:

Harmonic vibrations (cm^-1): 49, 81, 110, 165, 209, 234, 288, 359, 435, 449, 534, 576, 590, 637, 673, 762, 843, 870, 937, 969, 1044, 1087, 1111, 1161, 1187, 1208, 1249, 1293, 1312, 1325, 1428, 1525, 1633, 1766, 3182, 3184, 3475, 3612, 3752
Zero-point energy: 64.8 kcal/mol
Entropy at 298.15 K (vibrations below 60 cm^-1 counted as 60): 404.1 J/(mol K)
Rotational constants (GHz): 2.797, 0.747, 0.707

NC(=O)[C@H]1N[C@H]1F, C3H5FN2O:

Harmonic vibrations (cm^-1): 73, 150, 262, 317, 437, 469, 519, 574, 637, 767, 806, 859, 937, 990, 1040, 1089, 1139, 1171, 1234, 1260, 1356, 1423, 1469, 1613, 1774, 3185, 3197, 3555, 3600, 3744
Zero-point energy: 56.7 kcal/mol
Entropy at 298.15 K (vibrations below 60 cm^-1 counted as 60): 339.4 J/(mol K)
Rotational constants (GHz): 4.566, 2.031, 1.982

NC(=O)[C@H]1N[C@@H]1F, C3H5FN2O:

Harmonic vibrations (cm^-1): 85, 179, 184, 221, 363, 432, 523, 574, 638, 751, 839, 926, 954, 1042, 1049, 1090, 1132, 1166, 1249, 1300, 1313, 1413, 1474, 1632, 1761, 3184, 3195, 3484, 3614, 3753
Zero-point energy: 56.5 kcal/mol
Entropy at 298.15 K (vibrations below 60 cm^-1 counted as 60): 344.1 J/(mol K)
Rotational constants (GHz): 5.980, 1.694, 1.508

NC(=O)[C@H]1N[C@H]1c1ccc(F)cc1, C9H9FN2O:

Harmonic vibrations (cm^-1): 30, 54, 68, 136, 159, 267, 283, 342, 366, 398, 421, 472, 479, 507, 557, 569, 640, 645, 701, 742, 772, 833, 835, 840, 874, 924, 939, 960, 968, 980, 1035, 1078, 1110, 1115, 1164, 1170, 1175, 1233, 1259, 1270, 1316, 1323, 1356, 1424, 1439, 1465, 1558, 1608, 1642, 1661, 1767, 3138, 3186, 3189, 3194, 3217, 3218, 3538, 3590, 3735
Zero-point energy: 107.1 kcal/mol
Entropy at 298.15 K (vibrations below 60 cm^-1 counted as 60): 439.9 J/(mol K)
Rotational constants (GHz): 1.559, 0.499, 0.453